Conformers of O=C(O)[C@@H]1C(=O)N[C@H]1C1CCC1, computed (isolated molecules, atoms numbered as in the SMILES, hydrogens last, ±0.004 eV)

{"conformer": "1", "shape": "O1-C2-O3-H13 -3°; O1-C2-C4-C5 80°; N7-C8-C9-C10 -57°", "delta_e_ev": 0.000}
{"conformer": "2", "shape": "O1-C2-O3-H13 -171°; O1-C2-C4-C5 142°; N7-C8-C9-C10 -58°; hydrogen bond O3-H···O6 2.06 Å", "delta_e_ev": 0.015}
{"conformer": "3", "shape": "O1-C2-O3-H13 -171°; O1-C2-C4-C5 141°; N7-C8-C9-C10 -78°; hydrogen bond O3-H···O6 2.06 Å", "delta_e_ev": 0.021}
{"conformer": "4", "shape": "O1-C2-O3-H13 -172°; O1-C2-C4-C5 144°; N7-C8-C9-C10 162°; hydrogen bond O3-H···O6 2.05 Å", "delta_e_ev": 0.042}
{"conformer": "5", "shape": "O1-C2-O3-H13 -172°; O1-C2-C4-C5 145°; N7-C8-C9-C10 164°; hydrogen bond O3-H···O6 2.04 Å", "delta_e_ev": 0.051}